## Proton affinities (calculated, isolated molecules, 298.15 K, from a machine-learned potential, ±2 kJ/mol)

### O=[N+]([O-])C1CCN(S)C1

ion formed,atom,proton affinity (kJ/mol)
O=[N+]([O-])C1CC[NH+](S)C1,N,882
O=[N+]([O-])C1CCN([SH2+])C1,S,800

### CC#CC1=CC(=O)OC1=O

ion formed,atom,proton affinity (kJ/mol)
CC#CC1=CC(=[OH+])OC1=O,O,796
CC#CC1=CC(=O)OC1=[OH+],O,789

### C=COCC=CC

ion formed,atom,proton affinity (kJ/mol)
C=C[OH+]CC=CC,O,799

### CC(=O)NC(N)C(=O)OCC(F)(F)F

ion formed,atom,proton affinity (kJ/mol)
CC(=[OH+])NC(N)C(=O)OCC(F)(F)F,O,902

### CSc1cccc2ccc(C3CC3)cc12

ion formed,atom,proton affinity (kJ/mol)
C[SH+]c1cccc2ccc(C3CC3)cc12,S,865

### CN(CCNc1cccnc1)c1nccnc1NO

ion formed,atom,proton affinity (kJ/mol)
CN(CCNc1ccc[nH+]c1)c1nccnc1NO,N,985
CN(CCNc1cccnc1)c1ncc[nH+]c1NO,N,981
C[NH+](CCNc1cccnc1)c1nccnc1NO,N,969
CN(CC[NH2+]c1cccnc1)c1nccnc1NO,N,950
CN(CCNc1cccnc1)c1[nH+]ccnc1NO,N,948
CN(CCNc1cccnc1)c1nccnc1[NH2+]O,N,928